## Calculated proton affinities (isolated molecules, 298.15 K, machine-learned potential, ±0.5 kcal/mol)

### CC(=O)CCCCCC1CC1

ion formed            atom  proton affinity (kcal/mol)
CC(=[OH+])CCCCCC1CC1  O     200.2

### CC(=O)CCCCCC=O

ion formed          atom  proton affinity (kcal/mol)
CC(=[OH+])CCCCCC=O  O     215.1
CC(=O)CCCCCC=[OH+]  O     212.7

### CC(=O)CCCCCCc1ccccc1

ion formed                atom  proton affinity (kcal/mol)
CC(=[OH+])CCCCCCc1ccccc1  O     203.4

### CC(=O)CCCCCCl

ion formed         atom  proton affinity (kcal/mol)
CC(=[OH+])CCCCCCl  O     206.5

### CC(=O)CCCCCN(C)C

ion formed            atom  proton affinity (kcal/mol)
CC(=O)CCCCC[NH+](C)C  N     244.9

### CC(=O)CCCCCNC(C)=O

ion formed              atom  proton affinity (kcal/mol)
CC(=O)CCCCCNC(C)=[OH+]  O     229.6

### CC(=O)CCCCCS

ion formed         atom  proton affinity (kcal/mol)
CC(=[OH+])CCCCCS   O     209.8
CC(=O)CCCCC[SH2+]  S     208.0

### CC(=O)CCCCC[N+](=O)[O-]

ion formed                   atom  proton affinity (kcal/mol)
CC(=[OH+])CCCCC[N+](=O)[O-]  O     210.3

### CC(=O)NCCCCCBr

ion formed          atom  proton affinity (kcal/mol)
CC(=[OH+])NCCCCCBr  O     218.4

### CC(=O)NCCCCCC(N)=O

ion formed              atom  proton affinity (kcal/mol)
CC(=[OH+])NCCCCCC(N)=O  O     230.6
CC(=O)NCCCCCC(N)=[OH+]  O     228.8

### CC(=O)NCCCCCCN

ion formed           atom  proton affinity (kcal/mol)
CC(=O)NCCCCCC[NH3+]  N     238.9

### CC(=O)NCCCCCCO

ion formed          atom  proton affinity (kcal/mol)
CC(=[OH+])NCCCCCCO  O     224.3